Enthalpies of homolysis, calculated (gas phase, 298.15 K, ±2 kJ/mol):

C[Si](C)(C)C=C=CC(N)=O:

{"bond": "C-Si", "radicals_formed": "[CH3] (methyl radical) + C[Si](C)C=C=CC(N)=O", "enthalpy_of_homolysis_kj_per_mol": 383.0}
{"bond": "C-Si", "radicals_formed": "C[Si](C)C + [CH]=C=CC(N)=O", "enthalpy_of_homolysis_kj_per_mol": 351.8}
{"bond": "C-C", "radicals_formed": "[CH]=C=C[Si](C)(C)C + N[C]=O", "enthalpy_of_homolysis_kj_per_mol": 336.0}
{"bond": "C-N", "radicals_formed": "C[Si](C)(C)C=C=C[C]=O + [NH2] (amino radical)", "enthalpy_of_homolysis_kj_per_mol": 412.2}
{"bond": "C-H", "radicals_formed": "[CH2][Si](C)(C)C=C=CC(N)=O + [H] (hydrogen atom)", "enthalpy_of_homolysis_kj_per_mol": 423.6}
{"bond": "C-H", "radicals_formed": "C[Si](C)(C)[C]=C=CC(N)=O + [H] (hydrogen atom)", "enthalpy_of_homolysis_kj_per_mol": 343.2}
{"bond": "C-H", "radicals_formed": "C[Si](C)(C)C=C=[C]C(N)=O + [H] (hydrogen atom)", "enthalpy_of_homolysis_kj_per_mol": 393.4}
{"bond": "N-H", "radicals_formed": "C[Si](C)(C)C=C=CC([NH])=O + [H] (hydrogen atom)", "enthalpy_of_homolysis_kj_per_mol": 466.2}

O=C(CC(=O)C1CO1)OC(F)(F)F:

{"bond": "C-C", "radicals_formed": "O=[C]OC(F)(F)F + [CH2]C(=O)C1CO1", "enthalpy_of_homolysis_kj_per_mol": 354.3}
{"bond": "C-C", "radicals_formed": "[CH2]C(=O)OC(F)(F)F + O=[C]C1CO1", "enthalpy_of_homolysis_kj_per_mol": 331.5}
{"bond": "C-C", "radicals_formed": "O=[C]CC(=O)OC(F)(F)F + [CH]1CO1", "enthalpy_of_homolysis_kj_per_mol": 377.4}
{"bond": "C-O", "radicals_formed": "O=[C]CC(=O)C1CO1 + [O]C(F)(F)F", "enthalpy_of_homolysis_kj_per_mol": 429.6}
{"bond": "C-O", "radicals_formed": "[O]C(=O)CC(=O)C1CO1 + F[C](F)F", "enthalpy_of_homolysis_kj_per_mol": 415.9}
{"bond": "C-F", "radicals_formed": "O=C(CC(=O)C1CO1)O[C](F)F + [F] (fluorine atom)", "enthalpy_of_homolysis_kj_per_mol": 532.1}
{"bond": "C-H", "radicals_formed": "O=C([CH]C(=O)C1CO1)OC(F)(F)F + [H] (hydrogen atom)", "enthalpy_of_homolysis_kj_per_mol": 403.7}
{"bond": "C-H", "radicals_formed": "O=C(CC(=O)[C]1CO1)OC(F)(F)F + [H] (hydrogen atom)", "enthalpy_of_homolysis_kj_per_mol": 408.4}
{"bond": "C-H", "radicals_formed": "O=C(CC(=O)C1[CH]O1)OC(F)(F)F + [H] (hydrogen atom)", "enthalpy_of_homolysis_kj_per_mol": 435.7}

C#CC1CC(CC)C(=O)O1:

{"bond": "C-C", "radicals_formed": "[C]#C + CCC1C[CH]OC1=O", "enthalpy_of_homolysis_kj_per_mol": 503.2}
{"bond": "C-C", "radicals_formed": "C#CC1C[CH]C(=O)O1 + [CH2]C (ethyl radical)", "enthalpy_of_homolysis_kj_per_mol": 356.7}
{"bond": "C-C", "radicals_formed": "C#CC1CC([CH2])C(=O)O1 + [CH3] (methyl radical)", "enthalpy_of_homolysis_kj_per_mol": 378.5}
{"bond": "C-H", "radicals_formed": "[C]#CC1CC(CC)C(=O)O1 + [H] (hydrogen atom)", "enthalpy_of_homolysis_kj_per_mol": 558.7}
{"bond": "C-H", "radicals_formed": "C#C[C]1CC(CC)C(=O)O1 + [H] (hydrogen atom)", "enthalpy_of_homolysis_kj_per_mol": 359.8}
{"bond": "C-H", "radicals_formed": "C#CC1[CH]C(CC)C(=O)O1 + [H] (hydrogen atom)", "enthalpy_of_homolysis_kj_per_mol": 421.9}
{"bond": "C-H", "radicals_formed": "C#CC1C[C](CC)C(=O)O1 + [H] (hydrogen atom)", "enthalpy_of_homolysis_kj_per_mol": 385.3}
{"bond": "C-H", "radicals_formed": "C#CC1CC([CH]C)C(=O)O1 + [H] (hydrogen atom)", "enthalpy_of_homolysis_kj_per_mol": 414.4}
{"bond": "C-H", "radicals_formed": "C#CC1CC(C[CH2])C(=O)O1 + [H] (hydrogen atom)", "enthalpy_of_homolysis_kj_per_mol": 424.6}

NCNS(=O)(=O)CS:

{"bond": "C-N", "radicals_formed": "[NH2] (amino radical) + [CH2]NS(=O)(=O)CS", "enthalpy_of_homolysis_kj_per_mol": 354.6}
{"bond": "C-N", "radicals_formed": "[CH2]N + [NH]S(=O)(=O)CS", "enthalpy_of_homolysis_kj_per_mol": 364.2}
{"bond": "N-S", "radicals_formed": "[NH]CN + O=[S](=O)CS", "enthalpy_of_homolysis_kj_per_mol": 319.8}
{"bond": "C-S", "radicals_formed": "NCN[S](=O)=O + [CH2]S", "enthalpy_of_homolysis_kj_per_mol": 282.5}
{"bond": "C-S", "radicals_formed": "[CH2]S(=O)(=O)NCN + [SH] (sulfanyl radical)", "enthalpy_of_homolysis_kj_per_mol": 326.0}
{"bond": "N-H", "radicals_formed": "[NH]CNS(=O)(=O)CS + [H] (hydrogen atom)", "enthalpy_of_homolysis_kj_per_mol": 431.1}
{"bond": "C-H", "radicals_formed": "N[CH]NS(=O)(=O)CS + [H] (hydrogen atom)", "enthalpy_of_homolysis_kj_per_mol": 384.0}
{"bond": "N-H", "radicals_formed": "NC[N]S(=O)(=O)CS + [H] (hydrogen atom)", "enthalpy_of_homolysis_kj_per_mol": 430.0}
{"bond": "C-H", "radicals_formed": "NCNS(=O)(=O)[CH]S + [H] (hydrogen atom)", "enthalpy_of_homolysis_kj_per_mol": 397.5}
{"bond": "S-H", "radicals_formed": "NCNS(=O)(=O)C[S] + [H] (hydrogen atom)", "enthalpy_of_homolysis_kj_per_mol": 375.9}

OC(Br)Cn1ncnn1:

{"bond": "C-O", "radicals_formed": "[OH] (hydroxyl radical) + Br[CH]Cn1ncnn1", "enthalpy_of_homolysis_kj_per_mol": 412.1}
{"bond": "C-Br", "radicals_formed": "O[CH]Cn1ncnn1 + [Br] (bromine atom)", "enthalpy_of_homolysis_kj_per_mol": 283.2}
{"bond": "C-C", "radicals_formed": "O[CH]Br + [CH2]n1ncnn1", "enthalpy_of_homolysis_kj_per_mol": 350.3}
{"bond": "C-N", "radicals_formed": "[CH2]C(O)Br + C1=N[N]N=N1", "enthalpy_of_homolysis_kj_per_mol": 419.6}
{"bond": "O-H", "radicals_formed": "[O]C(Br)Cn1ncnn1 + [H] (hydrogen atom)", "enthalpy_of_homolysis_kj_per_mol": 455.9}
{"bond": "C-H", "radicals_formed": "O[C](Br)Cn1ncnn1 + [H] (hydrogen atom)", "enthalpy_of_homolysis_kj_per_mol": 407.9}
{"bond": "C-H", "radicals_formed": "OC(Br)[CH]n1ncnn1 + [H] (hydrogen atom)", "enthalpy_of_homolysis_kj_per_mol": 393.3}
{"bond": "C-H", "radicals_formed": "OC(Br)Cn1n[c]nn1 + [H] (hydrogen atom)", "enthalpy_of_homolysis_kj_per_mol": 509.5}

C=CC(O)CCO:

{"bond": "C-C", "radicals_formed": "[CH]=C (vinyl radical) + O[CH]CCO", "enthalpy_of_homolysis_kj_per_mol": 401.6}
{"bond": "C-O", "radicals_formed": "C=C[CH]CCO + [OH] (hydroxyl radical)", "enthalpy_of_homolysis_kj_per_mol": 349.4}
{"bond": "C-C", "radicals_formed": "C=C[CH]O + [CH2]CO", "enthalpy_of_homolysis_kj_per_mol": 306.3}
{"bond": "C-C", "radicals_formed": "[CH2]C(O)C=C + [CH2]O", "enthalpy_of_homolysis_kj_per_mol": 374.0}
{"bond": "C-O", "radicals_formed": "[CH2]CC(O)C=C + [OH] (hydroxyl radical)", "enthalpy_of_homolysis_kj_per_mol": 401.3}
{"bond": "C-H", "radicals_formed": "[CH]=CC(O)CCO + [H] (hydrogen atom)", "enthalpy_of_homolysis_kj_per_mol": 469.5}
{"bond": "C-H", "radicals_formed": "C=[C]C(O)CCO + [H] (hydrogen atom)", "enthalpy_of_homolysis_kj_per_mol": 455.7}
{"bond": "C-H", "radicals_formed": "C=C[C](O)CCO + [H] (hydrogen atom)", "enthalpy_of_homolysis_kj_per_mol": 329.0}
{"bond": "O-H", "radicals_formed": "C=CC([O])CCO + [H] (hydrogen atom)", "enthalpy_of_homolysis_kj_per_mol": 446.8}
{"bond": "C-H", "radicals_formed": "C=CC(O)[CH]CO + [H] (hydrogen atom)", "enthalpy_of_homolysis_kj_per_mol": 424.6}
{"bond": "C-H", "radicals_formed": "C=CC(O)C[CH]O + [H] (hydrogen atom)", "enthalpy_of_homolysis_kj_per_mol": 391.1}
{"bond": "O-H", "radicals_formed": "C=CC(O)CC[O] + [H] (hydrogen atom)", "enthalpy_of_homolysis_kj_per_mol": 443.5}

CC(C)(C)C1CC(=O)N(c2ccccc2)C1:

{"bond": "C-C", "radicals_formed": "[CH3] (methyl radical) + C[C](C)C1CC(=O)N(c2ccccc2)C1", "enthalpy_of_homolysis_kj_per_mol": 362.4}
{"bond": "C-C", "radicals_formed": "C[C](C)C (tert-butyl radical) + O=C1C[CH]CN1c1ccccc1", "enthalpy_of_homolysis_kj_per_mol": 352.8}
{"bond": "C-N", "radicals_formed": "CC(C)(C)C1C[N]C(=O)C1 + [c]1ccccc1 (phenyl radical)", "enthalpy_of_homolysis_kj_per_mol": 455.3}
{"bond": "C-H", "radicals_formed": "[CH2]C(C)(C)C1CC(=O)N(c2ccccc2)C1 + [H] (hydrogen atom)", "enthalpy_of_homolysis_kj_per_mol": 424.3}
{"bond": "C-H", "radicals_formed": "CC(C)(C)[C]1CC(=O)N(c2ccccc2)C1 + [H] (hydrogen atom)", "enthalpy_of_homolysis_kj_per_mol": 401.3}
{"bond": "C-H", "radicals_formed": "CC(C)(C)C1[CH]C(=O)N(c2ccccc2)C1 + [H] (hydrogen atom)", "enthalpy_of_homolysis_kj_per_mol": 391.5}
{"bond": "C-H", "radicals_formed": "CC(C)(C)C1CC(=O)N(c2[c]cccc2)C1 + [H] (hydrogen atom)", "enthalpy_of_homolysis_kj_per_mol": 468.2}
{"bond": "C-H", "radicals_formed": "CC(C)(C)C1CC(=O)N(c2c[c]ccc2)C1 + [H] (hydrogen atom)", "enthalpy_of_homolysis_kj_per_mol": 470.5}
{"bond": "C-H", "radicals_formed": "CC(C)(C)C1CC(=O)N(c2cc[c]cc2)C1 + [H] (hydrogen atom)", "enthalpy_of_homolysis_kj_per_mol": 474.2}
{"bond": "C-H", "radicals_formed": "CC(C)(C)C1[CH]N(c2ccccc2)C(=O)C1 + [H] (hydrogen atom)", "enthalpy_of_homolysis_kj_per_mol": 386.5}

CSCNS(=O)(=O)COC(C)=O:

{"bond": "C-S", "radicals_formed": "[CH3] (methyl radical) + CC(=O)OCS(=O)(=O)NC[S]", "enthalpy_of_homolysis_kj_per_mol": 314.5}
{"bond": "C-S", "radicals_formed": "C[S] + [CH2]NS(=O)(=O)COC(C)=O", "enthalpy_of_homolysis_kj_per_mol": 286.2}
{"bond": "C-N", "radicals_formed": "[CH2]SC + CC(=O)OCS([NH])(=O)=O", "enthalpy_of_homolysis_kj_per_mol": 350.7}
{"bond": "N-S", "radicals_formed": "CSC[NH] + CC(=O)OC[S](=O)=O", "enthalpy_of_homolysis_kj_per_mol": 311.9}
{"bond": "C-S", "radicals_formed": "CSCN[S](=O)=O + [CH2]OC(C)=O", "enthalpy_of_homolysis_kj_per_mol": 293.7}
{"bond": "C-O", "radicals_formed": "[CH2]S(=O)(=O)NCSC + CC([O])=O", "enthalpy_of_homolysis_kj_per_mol": 362.9}
{"bond": "C-O", "radicals_formed": "CSCNS(=O)(=O)C[O] + C[C]=O (acetyl radical)", "enthalpy_of_homolysis_kj_per_mol": 416.3}
{"bond": "C-C", "radicals_formed": "CSCNS(=O)(=O)CO[C]=O + [CH3] (methyl radical)", "enthalpy_of_homolysis_kj_per_mol": 402.5}
{"bond": "C-H", "radicals_formed": "[CH2]SCNS(=O)(=O)COC(C)=O + [H] (hydrogen atom)", "enthalpy_of_homolysis_kj_per_mol": 396.8}
{"bond": "C-H", "radicals_formed": "CS[CH]NS(=O)(=O)COC(C)=O + [H] (hydrogen atom)", "enthalpy_of_homolysis_kj_per_mol": 389.1}
{"bond": "N-H", "radicals_formed": "CSC[N]S(=O)(=O)COC(C)=O + [H] (hydrogen atom)", "enthalpy_of_homolysis_kj_per_mol": 423.1}
{"bond": "C-H", "radicals_formed": "CSCNS(=O)(=O)[CH]OC(C)=O + [H] (hydrogen atom)", "enthalpy_of_homolysis_kj_per_mol": 415.2}
{"bond": "C-H", "radicals_formed": "[CH2]C(=O)OCS(=O)(=O)NCSC + [H] (hydrogen atom)", "enthalpy_of_homolysis_kj_per_mol": 411.1}